Deprotonation enthalpies (calculated, isolated molecules, 298.15 K, ±2 kJ/mol)

**CC(=O)c1nc(N(C)C)co1**

ion formed: atom; deprotonation enthalpy (kJ/mol)
- [CH2-]C(=O)c1nc(N(C)C)co1: C; 1505

**CC(=O)c1nc([N+](=O)[O-])co1**

- [CH2-]C(=O)c1nc([N+](=O)[O-])co1: C; 1450

**CC(=O)c1ncco1**

- [CH2-]C(=O)c1ncco1: C; 1502